# Isomers, calculated (gas phase, 298.15 K)

## C8H6N4O2 (±1 kJ/mol)

{"isomer": "N#C[C@H]1Cc2cnncc2[C@@H]1[N+](=O)[O-]", "enthalpy_above_the_lowest_of_these_kj_per_mol": 0.0}
{"isomer": "N#C[C@H]1Cc2cnncc2[C@H]1[N+](=O)[O-]", "enthalpy_above_the_lowest_of_these_kj_per_mol": 5.2}

## C4H4N2O3 (±1.7 kJ/mol)

{"isomer": "N#CCCC(=O)[N+](=O)[O-]", "enthalpy_above_the_lowest_of_these_kj_per_mol": 0.0}
{"isomer": "C#CC/C(=N\\O)[N+](=O)[O-]", "enthalpy_above_the_lowest_of_these_kj_per_mol": 307.2}

## C14H21BrN4O (±4 kJ/mol)

{"isomer": "Cc1nnnc2c1C[C@H](Br)N[C@H]2[C@H](O)C1CCCCC1", "enthalpy_above_the_lowest_of_these_kj_per_mol": 0.0}
{"isomer": "BrCNc1n[nH]c2c1CCN2CCO[C@H]1CC[C@H]2C[C@H]21", "enthalpy_above_the_lowest_of_these_kj_per_mol": 104.9}

## C13H16FNO (±1.1 kJ/mol)

{"isomer": "C=C[C@H](CF)OC/C=C/c1ccc(N)cc1", "enthalpy_above_the_lowest_of_these_kj_per_mol": 0.0}
{"isomer": "C=C[C@H](CF)OC/C=C\\c1ccc(N)cc1", "enthalpy_above_the_lowest_of_these_kj_per_mol": 5.0}